Enthalpies of homolysis, calculated (gas phase, 298.15 K, machine-learned potential, ±0.5 kcal/mol)

**CC(=O)Nc1cccs1**

bond: radicals formed, enthalpy of homolysis (kcal/mol)
C-N: C[C]=O + [NH]c1cccs1, 75.0
N-H: CC(=O)[N]c1cccs1 + [H], 85.6
C-C: [CH3] + O=[C]Nc1cccs1, 89.8
C-H: [CH2]C(=O)Nc1cccs1 + [H], 97.6
C-N: CC([NH])=O + [c]1cccs1, 112.3
C-H: CC(=O)Nc1c[c]cs1 + [H], 115.3
C-H: CC(=O)Nc1[c]ccs1 + [H], 116.0
C-H: CC(=O)Nc1cc[c]s1 + [H], 117.7

**CC(=O)Oc1ccc(-c2ccncc2)s1**

C-O: C[C]=O + [O]c1ccc(-c2ccncc2)s1, 57.4
C-C: [CH3] + O=[C]Oc1ccc(-c2ccncc2)s1, 93.8
C-H: [CH2]C(=O)Oc1ccc(-c2ccncc2)s1 + [H], 98.0
C-O: CC([O])=O + [c]1ccc(-c2ccncc2)s1, 99.9
C-H: CC(=O)Oc1ccc(-c2c[c]ncc2)s1 + [H], 107.5
C-H: CC(=O)Oc1ccc(-c2[c]cncc2)s1 + [H], 112.9
C-H: CC(=O)Oc1c[c]c(-c2ccncc2)s1 + [H], 114.7
C-H: CC(=O)Oc1[c]cc(-c2ccncc2)s1 + [H], 116.3
C-C: CC(=O)Oc1cc[c]s1 + [c]1ccncc1, 122.9